## Proton affinities of NC(=O)c1c[nH]cn1 (computed, gas phase, 298.15 K, from a machine-learned potential, ±0.5 kcal/mol)

ion formed,atom,proton affinity (kcal/mol)
NC(=O)c1c[nH]c[nH+]1,N,220.8
NC(=[OH+])c1c[nH]cn1,O,217.8